Calculated positions (Å), relaxed molecules. Atoms in the order of the SMILES, hydrogens last

## C=CC(C=C)OC/C=C/c1ccc(Cl)cc1

Bonds of each atom but hydrogen, with their lengths:
C1: C2 1.330, H17 1.081, H18 1.079
C2: C1 1.330, C3 1.500, H19 1.083
C3: C2 1.500, C4 1.505, O6 1.418, H20 1.097
C4: C3 1.505, C5 1.331, H21 1.083
C5: C4 1.331, H22 1.081, H23 1.083
O6: C3 1.418, C7 1.421
C7: O6 1.421, C8 1.496, H24 1.094, H25 1.090
C8: C7 1.496, C9 1.338, H26 1.084
C9: C8 1.338, C10 1.468, H27 1.086
C10: C9 1.468, C11 1.399, C16 1.396
C11: C10 1.399, C12 1.384, H28 1.082
C12: C11 1.384, C13 1.391, H29 1.079
C13: C12 1.391, Cl14 1.730, C15 1.387
Cl14: C13 1.730
C15: C13 1.387, C16 1.390, H30 1.080
C16: C10 1.396, C15 1.390, H31 1.082

Double bonds: C1=C2, C4=C5, C8=C9
Aromatic bonds: C10:C11, C10:C16, C11:C12, C12:C13, C13:C15, C15:C16

atom x y z
C1 -1.864 0.871 4.229
C2 -0.672 0.683 3.669
C3 -0.415 -0.190 2.477
C4 0.533 -1.302 2.839
C5 1.751 -1.431 2.317
O6 -1.655 -0.704 2.019
C7 -1.559 -1.393 0.780
C8 -1.188 -0.486 -0.350
C9 -0.125 -0.702 -1.133
C10 0.318 0.122 -2.264
C11 -0.254 1.360 -2.576
C12 0.199 2.108 -3.649
C13 1.242 1.620 -4.430
Cl14 1.814 2.555 -5.768
C15 1.833 0.398 -4.145
C16 1.367 -0.339 -3.062
H17 -1.971 1.509 5.095
H18 -2.746 0.394 3.830
H19 0.211 1.160 4.077
H20 0.052 0.416 1.691
H21 0.165 -2.006 3.575
H22 2.414 -2.230 2.618
H23 2.117 -0.732 1.575
H24 -0.840 -2.215 0.847
H25 -2.551 -1.817 0.622
H26 -1.832 0.373 -0.502
H27 0.487 -1.576 -0.930
H28 -1.059 1.753 -1.970
H29 -0.241 3.065 -3.885
H30 2.642 0.033 -4.760
H31 1.825 -1.293 -2.837

## O=C(CCF)NCC(F)(F)F

Bonds of each atom but hydrogen, with their lengths:
O1: C2 1.217
C2: O1 1.217, C3 1.517, N6 1.363
C3: C2 1.517, C4 1.511, H12 1.087, H13 1.091
C4: C3 1.511, F5 1.398, H14 1.087, H15 1.089
F5: C4 1.398
N6: C2 1.363, C7 1.436, H16 1.005
C7: N6 1.436, C8 1.511, H17 1.088, H18 1.087
C8: C7 1.511, F9 1.332, F10 1.335, F11 1.343
F9: C8 1.332
F10: C8 1.335
F11: C8 1.343

Double bond: O1=C2

atom x y z
O1 -0.317 1.825 -1.124
C2 -0.361 1.112 -0.139
C3 -0.137 1.659 1.258
C4 0.756 0.818 2.141
F5 0.091 -0.353 2.518
N6 -0.634 -0.222 -0.203
C7 -0.801 -0.886 -1.465
C8 0.398 -1.743 -1.799
F9 1.519 -1.029 -1.893
F10 0.213 -2.377 -2.959
F11 0.601 -2.677 -0.856
H12 0.305 2.645 1.136
H13 -1.102 1.786 1.750
H14 1.007 1.349 3.056
H15 1.669 0.516 1.630
H16 -0.621 -0.762 0.645
H17 -1.676 -1.533 -1.461
H18 -0.907 -0.129 -2.238

## C#CS

Bonds of each atom but hydrogen, with their lengths:
C1: C2 1.208, H4 1.061
C2: C1 1.208, S3 1.689
S3: C2 1.689, H5 1.339

Triple bond: C1#C2

atom x y z
C1 -0.378 -1.165 0.267
C2 -0.168 0.017 0.132
S3 0.024 1.692 0.026
H4 -0.552 -2.206 0.377
H5 1.076 1.663 -0.802

## O=C(O)/C=C/C=C\C=C\[N+](=O)[O-]

Bonds of each atom but hydrogen, with their lengths:
O1: C2 1.205
C2: O1 1.205, O3 1.348, C4 1.476
O3: C2 1.348, H13 0.965
C4: C2 1.476, C5 1.341, H14 1.082
C5: C4 1.341, C6 1.445, H15 1.083
C6: C5 1.445, C7 1.352, H16 1.083
C7: C6 1.352, C8 1.444, H17 1.083
C8: C7 1.444, C9 1.337, H18 1.081
C9: C8 1.337, N10 1.451, H19 1.076
N10: C9 1.451, O11 1.225, O12 1.222
O11: N10 1.225
O12: N10 1.222

Double bonds: O1=C2, C4=C5, C6=C7, C8=C9, N10=O11

atom x y z
O1 -2.734 -1.727 -1.595
C2 -3.187 -0.648 -1.308
O3 -4.457 -0.289 -1.583
C4 -2.456 0.438 -0.627
C5 -1.173 0.267 -0.275
C6 -0.408 1.295 0.392
C7 0.886 1.195 0.771
C8 1.721 0.033 0.575
C9 2.994 0.009 0.983
N10 3.814 -1.171 0.780
O11 4.967 -1.093 1.187
O12 3.325 -2.148 0.232
H13 -4.863 -1.045 -2.024
H14 -2.990 1.358 -0.431
H15 -0.714 -0.685 -0.510
H16 -0.927 2.222 0.600
H17 1.343 2.043 1.265
H18 1.334 -0.852 0.090
H19 3.527 0.802 1.478